**Conformers, calculated (gas phase, atoms numbered as in the SMILES, hydrogens last, machine-learned potential, ±0.4 kJ/mol)**

CO[C@@](O)(CCl)Cc1ccc(Cl)cc1

conformer  shape                                                                                      ΔE (kJ/mol)
1          C1-O2-C3-O4 -61°; O2-C3-O4-H18 -68°; O2-C3-C5-Cl6 55°; O2-C3-C7-C8 67°; C3-C7-C8-C9 -81°   0.00
2          C1-O2-C3-O4 52°; O2-C3-O4-H18 69°; O2-C3-C5-Cl6 -69°; O2-C3-C7-C8 -65°; C3-C7-C8-C9 -110°  3.21
3          C1-O2-C3-O4 -64°; O2-C3-O4-H18 -57°; O2-C3-C5-Cl6 55°; O2-C3-C7-C8 -178°; C3-C7-C8-C9 97°  4.15
4          C1-O2-C3-O4 -53°; O2-C3-O4-H18 -73°; O2-C3-C5-Cl6 174°; O2-C3-C7-C8 69°; C3-C7-C8-C9 95°   5.29
5          C1-O2-C3-O4 -60°; O2-C3-O4-H18 -68°; O2-C3-C5-Cl6 175°; O2-C3-C7-C8 -66°; C3-C7-C8-C9 77°  7.52

CSCS(=O)(=O)NCC1CC1

conformer  shape                                                                                       ΔE (kJ/mol)
1          C1-S2-C3-S4 79°; S2-C3-S4-O5 169°; C3-S4-N7-C8 63°; S4-N7-C8-C9 171°; N7-C8-C9-C10 151°     0.00
2          C1-S2-C3-S4 -81°; S2-C3-S4-O5 -173°; C3-S4-N7-C8 -68°; S4-N7-C8-C9 102°; N7-C8-C9-C10 149°  2.36
3          C1-S2-C3-S4 81°; S2-C3-S4-O5 -56°; C3-S4-N7-C8 -105°; S4-N7-C8-C9 -84°; N7-C8-C9-C10 -80°   2.73
4          C1-S2-C3-S4 -79°; S2-C3-S4-O5 60°; C3-S4-N7-C8 -65°; S4-N7-C8-C9 -168°; N7-C8-C9-C10 147°   3.80
5          C1-S2-C3-S4 -79°; S2-C3-S4-O5 58°; C3-S4-N7-C8 -64°; S4-N7-C8-C9 -155°; N7-C8-C9-C10 149°   3.90

CC#C/C=C/C=C/C=C/c1ccc(F)cc1

conformer  shape                                                   ΔE (kJ/mol)
1          C4-C5-C6-C7 -180°; C6-C7-C8-C9 -180°; C8-C9-C10-C11 2°  0.00
2          C4-C5-C6-C7 179°; C6-C7-C8-C9 -25°; C8-C9-C10-C11 168°  13.83
3          C4-C5-C6-C7 27°; C6-C7-C8-C9 29°; C8-C9-C10-C11 15°     27.37
4          C4-C5-C6-C7 27°; C6-C7-C8-C9 28°; C8-C9-C10-C11 12°     27.42

CC#C/C=C/C=C\C=C\c1ccc(F)cc1

conformer  shape                                                     ΔE (kJ/mol)
1          C4-C5-C6-C7 -180°; C6-C7-C8-C9 180°; C8-C9-C10-C11 -177°  0.00
2          C4-C5-C6-C7 180°; C6-C7-C8-C9 180°; C8-C9-C10-C11 175°    0.05
3          C4-C5-C6-C7 -38°; C6-C7-C8-C9 174°; C8-C9-C10-C11 1°      13.81
4          C4-C5-C6-C7 -174°; C6-C7-C8-C9 38°; C8-C9-C10-C11 -166°   14.09
5          C4-C5-C6-C7 -173°; C6-C7-C8-C9 38°; C8-C9-C10-C11 -166°   14.10

C=C[C@@H]1CN(OC(C)=O)CCO1

conformer  shape                                                                                            ΔE (kJ/mol)
1          C1-C2-C3-C4 119°; C4-N5-O6-C7 118°; N5-O6-C7-C8 180°; C2 on C3 equatorial; O6 on N5 equatorial   0.00
2          C1-C2-C3-C4 1°; C4-N5-O6-C7 -87°; N5-O6-C7-C8 -178°; C2 on C3 axial; O6 on N5 equatorial         0.07
3          C1-C2-C3-C4 -12°; C4-N5-O6-C7 124°; N5-O6-C7-C8 -179°; C2 on C3 equatorial; O6 on N5 equatorial  4.00
4          C1-C2-C3-C4 118°; C4-N5-O6-C7 122°; N5-O6-C7-C8 0°; C2 on C3 equatorial; O6 on N5 equatorial     4.26
5          C1-C2-C3-C4 -113°; C4-N5-O6-C7 121°; N5-O6-C7-C8 0°; C2 on C3 equatorial; O6 on N5 equatorial    5.15

COB(OC#N)c1occ(C(C)(C)C)c1C#N

conformer  shape                                                                      ΔE (kJ/mol)
1          C1-O2-B3-O4 180°; O2-B3-O4-C5 -1°; O2-B3-C7-O8 0°; C9-C10-C11-C12 0°       0.00
2          C1-O2-B3-O4 -170°; O2-B3-O4-C5 4°; O2-B3-C7-O8 -150°; C9-C10-C11-C12 121°  1.93